Enthalpies of isomers, computed (isolated molecules, 298.15 K):

C7H12N2O3 (±0.9 kJ/mol):

isomer,enthalpy above the lowest of these (kJ/mol)
CC(=O)N[C@@H](O)/C=C/C(=O)CN,0.0
CC(=O)N[C@@H](O)/C=C\C(=O)CN,3.9

C16H27N5O3 (±1.4 kJ/mol):

isomer,enthalpy above the lowest of these (kJ/mol)
OCC[C@@H]1CN[C@@]2(C[C@@H](CC3CCC3)Oc3nnno3)NCC[C@@H]12,0.0
OCC[C@@H]1CN[C@]2(C[C@@H](CC3CCC3)Oc3nnno3)NCC[C@@H]12,56.0
OCC[C@@H]1CN[C@@]2(C[C@H](CC3CCC3)Oc3nnno3)NCC[C@H]12,72.7
OCC[C@@H]1CN[C@@]2(C[C@@H](CC3CCC3)Oc3nnno3)NCC[C@H]12,77.5

C4H4F2N2S (±1.7 kJ/mol):

isomer,enthalpy above the lowest of these (kJ/mol)
FC(F)Cc1ncns1,0.0
FC(F)c1cc(S)n[nH]1,69.6
CNc1nc(F)c(F)s1,101.7
C#CNC(=S)NC(F)F,168.0

C6H7BrO2S (±0.8 kJ/mol):

isomer,enthalpy above the lowest of these (kJ/mol)
C=C[C@@H](S/C=C\Br)C(=O)O,0.0
C=C[C@@H](S/C=C/Br)C(=O)O,4.2